Isomers (computed, isolated molecules, 298.15 K):

C14H20N2O3S2 (±0.3 kcal/mol):

isomer,enthalpy above the lowest of these (kcal/mol)
CC(=O)Nc1ccc(NS(=O)(=O)[C@@H]2CCCS[C@@H]2C)cc1,0.0
CC(=O)Nc1ccc(NS(=O)(=O)[C@@H]2CCCS[C@H]2C)cc1,0.5

C3H6F3NOSi (±0.19 kcal/mol):

isomer,enthalpy above the lowest of these (kcal/mol)
FC(F)(F)O[C@@H]1C[N@]1[SiH3],0.0
FC(F)(F)O[C@@H]1C[N@@]1[SiH3],0.0

C5H9NO4 (±0.2 kcal/mol):

isomer,enthalpy above the lowest of these (kcal/mol)
O=C(O)[C@@H]1C[C@H](NO)CO1,0.0
O=C(O)[C@@H]1C[C@@H](NO)CO1,2.5

C10H8F3N5O (±0.8 kcal/mol):

isomer,enthalpy above the lowest of these (kcal/mol)
NNc1cc(C(F)(F)F)nc2ccnc(C(N)=O)c12,0.0
NNc1c(C(F)(F)F)c(C(N)=O)cc2cncnc12,9.1
Cc1c(/C=N/c2cn[nH]n2)ccnc1OC(F)(F)F,27.7
Nc1nnncc1Cc1ccc(OC(F)(F)F)nc1,32.8